## Electron affinities of radicals (computed, gas phase, 298.15 K, from a machine-learned potential, ±0.02 eV)

| radical | anion | electron affinity (eV) |
| --- | --- | --- |
| [O]c1ccc2ccc(Cc3ccccc3)nc2c1 | [O-]c1ccc2ccc(Cc3ccccc3)nc2c1 | 2.677 |
| [O]c1ccc2ccc(Cl)nc2c1 | [O-]c1ccc2ccc(Cl)nc2c1 | 2.909 |
| [O]c1ccc2ccc(Br)nc2c1 | [O-]c1ccc2ccc(Br)nc2c1 | 2.943 |
| [O]c1ccc2ccc(C(F)(F)F)nc2c1 | [O-]c1ccc2ccc(C(F)(F)F)nc2c1 | 2.998 |
| [O]c1ccc2ccc(Cl)cc2n1 | [O-]c1ccc2ccc(Cl)cc2n1 | 3.218 |
| [O]c1ccc2ccc(Br)cc2n1 | [O-]c1ccc2ccc(Br)cc2n1 | 3.241 |